# Calculated conformers of CC(=O)CC[C@@H](C=O)c1ccc([N+](=O)[O-])cc1 (isolated molecules, atoms numbered as in the SMILES, hydrogens last, machine-learned potential, ±0.4 kJ/mol)

conformer	shape	relative energy (kJ/mol)
1	C1-C2-C4-C5 173°; C2-C4-C5-C6 -60°; C4-C5-C6-C7 -172°; C5-C6-C7-O8 5°; C5-C6-C9-C10 109°	0.00
2	C1-C2-C4-C5 178°; C2-C4-C5-C6 -63°; C4-C5-C6-C7 -174°; C5-C6-C7-O8 7°; C5-C6-C9-C10 112°	0.17
3	C1-C2-C4-C5 -179°; C2-C4-C5-C6 68°; C4-C5-C6-C7 70°; C5-C6-C7-O8 6°; C5-C6-C9-C10 104°	0.52
4	C1-C2-C4-C5 163°; C2-C4-C5-C6 -81°; C4-C5-C6-C7 51°; C5-C6-C7-O8 -95°; C5-C6-C9-C10 121°	3.62
5	C1-C2-C4-C5 -168°; C2-C4-C5-C6 68°; C4-C5-C6-C7 67°; C5-C6-C7-O8 -93°; C5-C6-C9-C10 -57°	5.67